**Computed deprotonation enthalpies of O=Cc1cc(C(=O)O)[nH]n1 (gas phase, 298.15 K, ±0.5 kcal/mol)**

| ion formed | atom | deprotonation enthalpy (kcal/mol) |
| --- | --- | --- |
| O=Cc1cc(C(=O)[O-])[nH]n1 | O | 325.1 |
| O=Cc1cc(C(=O)O)[n-]n1 | N | 330.5 |